Geometry of N#CC[C@@H](N)C(=O)NC[SiH3], C5H11N3OSi (computed, isolated molecules, Å, at the energy minimum):

21
C5H11N3OSi
Si 0.78 0.20 -3.28
H -0.58 0.88 2.11
C -0.27 0.04 1.48
H -2.13 -1.02 1.83
H 2.24 0.17 -3.04
H 0.36 2.42 -2.21
C -0.01 1.40 -2.06
N 1.17 -0.07 1.58
H 0.52 0.63 -4.67
O -1.85 0.17 -0.33
H -0.81 -2.06 1.30
H 0.23 -1.15 -3.05
N -0.42 -1.74 4.41
H -1.09 1.41 -2.20
C -0.73 -1.52 3.32
C -1.06 -1.20 1.93
H 1.46 -0.05 2.55
H 1.15 1.07 -0.27
C -0.71 0.39 0.06
N 0.24 0.98 -0.69
H 1.49 -0.96 1.20

Rotational constants (GHz): 2.862, 0.460, 0.438